**Reaction energies (computed, isolated molecules, 298.15 K, machine-learned potential, ±3 kJ/mol)**

reaction	reaction enthalpy (kJ/mol)	ΔG (kJ/mol)
C=C(C)CC + Cl (hydrogen chloride) ⇌ CCC(C)CCl	-54.1	-9.2
CCC(CCl)CCl + Cl (hydrogen chloride) ⇌ CCC(C)CCl + ClCl (chlorine)	120.6	118.6
CCC(C)C(Cl)Cl + Cl (hydrogen chloride) ⇌ CCC(C)CCl + ClCl (chlorine)	114.3	111.7
CCC(C)C + CCl (chloromethane) ⇌ CCC(C)CCl + C (methane)	-21.3	-15.1
OB(O)OC(Cl)B(O)O + Cl (hydrogen chloride) ⇌ OB(O)COB(O)O + ClCl (chlorine)	123.2	121.0
O=C(O)C1CSCNC1Cl + Cl (hydrogen chloride) ⇌ O=C(O)C1CNCSC1 + ClCl (chlorine)	129.0	126.8
C1CNCSC1 + O=C=O (carbon dioxide) ⇌ O=C(O)C1CNCSC1	21.0	66.8
CNC(=O)C1CNCSC1 + O (water) ⇌ O=C(O)C1CNCSC1 + CN (methylamine)	24.1	24.0
COC(=O)C1CNCSC1 + O (water) ⇌ O=C(O)C1CNCSC1 + CO (methanol)	16.6	13.1
O=C1CC(Cl)C1B(O)O + Cl (hydrogen chloride) ⇌ O=C1CCC1B(O)O + ClCl (chlorine)	122.9	120.5
COC1(O)CCC1B(O)O ⇌ O=C1CCC1B(O)O + CO (methanol)	33.8	-22.3
ON=C1CCC1B(O)O + O (water) ⇌ O=C1CCC1B(O)O + NO (hydroxylamine)	36.4	28.9
OB(O)C1CCC1(O)O ⇌ O=C1CCC1B(O)O + O (water)	12.9	-37.2
NNc1[nH]c([N+](=O)[O-])nc1O + O (water) ⇌ NNc1[nH]cnc1O + O[N+](=O)[O-] (nitric acid)	116.4	110.4
NNc1[nH]c(Cl)nc1O + Cl (hydrogen chloride) ⇌ NNc1[nH]cnc1O + ClCl (chlorine)	113.1	111.4
O=S(=O)(O)O + OC[SiH3] ⇌ O=S(=O)(O)OC[SiH3] + O (water)	-24.7	-20.4
O=S(=O)(O)OC([SiH3])Cl + Cl (hydrogen chloride) ⇌ O=S(=O)(O)OC[SiH3] + ClCl (chlorine)	113.6	106.6
CCCCS(=O)(=O)C1CC=CCC1 ⇌ C=CS(=O)(=O)CCCC + C=CC=C (1,3-butadiene)	181.4	118.2
CCCCS(=O)(=O)C(Br)CBr ⇌ C=CS(=O)(=O)CCCC + BrBr (bromine)	105.6	55.2
CCCCS(=O)(=O)C(C)Br ⇌ C=CS(=O)(=O)CCCC + Br (hydrogen bromide)	75.6	30.3
C=CS(=O)(=O)CC(Cl)CC + Cl (hydrogen chloride) ⇌ C=CS(=O)(=O)CCCC + ClCl (chlorine)	122.5	117.5
CN(CCl)C(N)CCl + Cl (hydrogen chloride) ⇌ CN(C)C(N)CCl + ClCl (chlorine)	141.9	138.9
CN(C)C(N)(Cl)CCl + Cl (hydrogen chloride) ⇌ CN(C)C(N)CCl + ClCl (chlorine)	151.0	147.5
CCCl (chloroethane) + CN(C)CN ⇌ CN(C)C(N)CCl + C (methane)	-19.1	-9.2
CN(C)C(N)CO + Cl (hydrogen chloride) ⇌ CN(C)C(N)CCl + O (water)	-15.6	-18.9